# Computed enthalpies of isomers (isolated molecules, 298.15 K)

## C6H13O3PS (±0.2 kcal/mol)

isomer                  enthalpy above the lowest of these (kcal/mol)
CP(C)CO/C=C/S(C)(=O)=O  0.0
CP(C)CO/C=C\S(C)(=O)=O  2.4

## C14H18O (±0.2 kcal/mol)

isomer                       enthalpy above the lowest of these (kcal/mol)
CC(C)(C)CC(=O)/C=C/c1ccccc1  0.0
CC(C)(C)CC(=O)/C=C\c1ccccc1  4.0

## C8H9N3 (±0.2 kcal/mol)

isomer                         enthalpy above the lowest of these (kcal/mol)
c1nnc2c(n1)[C@@H]1CC[C@@H]1C2  0.0
c1nnc2c(n1)[C@@H]1CC[C@H]1C2   24.1

## C12H14N2O (±0.2 kcal/mol)

isomer                     enthalpy above the lowest of these (kcal/mol)
CO/C(Cc1ccc(C)cc1)=N/CC#N  0.0
CO/C(Cc1ccc(C)cc1)=N\CC#N  3.4

## C9H10O2Si (±0.2 kcal/mol)

isomer                       enthalpy above the lowest of these (kcal/mol)
O=C(O)c1cccc(/C=C/[SiH3])c1  0.0
O=C(O)c1cccc(/C=C\[SiH3])c1  2.3

## C13H19NO2 (±0.7 kcal/mol)

isomer                                   enthalpy above the lowest of these (kcal/mol)
CC(C)(C)COC(=O)NCc1ccccc1                0.0
CC(C)(C)c1cccc(NC(=O)CCO)c1              4.1
CCc1cc(C(=O)OC)cc(C(C)(C)C)n1            4.8
CC(C)COC(=O)[C@@H](N)Cc1ccccc1           7.8
CC(=O)Oc1ccc(C(C)(C)C)cc1CN              8.3
COc1cccc(C(=O)NCC(C)(C)C)c1              11.2
CC(=O)O[C@@H](Cc1ccccc1)CN(C)C           19.5
C[C@@H](CN(C)C)OC(=O)Cc1ccccc1           21.3
OCC[C@@H]1NCc2ccccc2[C@@H]1CCO           24.1
COC(=O)c1c(C(C)C)cccc1N(C)C              24.3
CCC/N=C(\Cc1ccc(OC)cc1)OC                40.9
C#C[C@@]12CCC[C@@H]1OCC[C@H](C(N)=O)CC2  51.9

## C18H23NO2SSi (±1 kcal/mol)

isomer                                               enthalpy above the lowest of these (kcal/mol)
C[Si](C)(C)c1ccc2c(c1)CC[C@@H](OC(=O)c1ccsn1)CC2     0.0
CC(=O)c1ccccc1SC[Si](C)(C)c1ccnc(CCO)c1              13.5
C[Si](C)(C)c1ccccc1O[C@@]12S[C@@H]1CC[C@H]2Cc1ccno1  52.9

## C16H26N4 (±0.3 kcal/mol)

isomer                                       enthalpy above the lowest of these (kcal/mol)
C(=C\[C@@H]1CCC[C@H](Cn2cnnn2)C1)/C1CCCCC1   0.0
C(=C\[C@@H]1CCC[C@@H](Cn2cnnn2)C1)/C1CCCCC1  4.2
C(=C/[C@@H]1CCC[C@H](Cn2cnnn2)C1)/C1CCCCC1   5.7
C(=C/[C@@H]1CCC[C@@H](Cn2cnnn2)C1)/C1CCCCC1  7.4